# Reaction enthalpies from bond strengths (computed, gas phase, 298.15 K, bond dissociation enthalpies in kJ/mol, machine-learned potential, ±1.8 kJ/mol)

CC(N)(O)S + Br -> CC(N)(O)Br + S
Broken: C-S in CC(N)(O)S 293, Br-H in Br 365
Formed: C-Br in CC(N)(O)Br 293, S-H in S 380
ΔH = 658 - 673 = -15 kJ/mol